Electron affinities of radicals (calculated, gas phase, 298.15 K, machine-learned potential, ±0.4 kcal/mol):

radical	anion	electron affinity (kcal/mol)
[O]S(=O)(=O)CF	O=S(=O)([O-])CF	112.0
O=S(=O)(O)[CH]F	O=S(=O)(O)[CH-]F	53.0
[O]S(=O)(=O)CO	O=S(=O)([O-])CO	111.3
O=S(=O)(O)[CH]O	O=S(=O)(O)[CH-]O	40.9